Calculated deprotonation enthalpies (isolated molecules, 298.15 K, machine-learned potential, ±0.5 kcal/mol)

O=CC1CC([N+](=O)[O-])OC1=O:

ion formed: atom | deprotonation enthalpy (kcal/mol)
- O=C[C-]1CC([N+](=O)[O-])OC1=O: C | 323.0
- O=CC1C[C-]([N+](=O)[O-])OC1=O: C | 347.6

O=CC1CC(c2ccccc2)OC1=O:

- O=C[C-]1CC(c2ccccc2)OC1=O: C | 332.9

O=CC1CCC(=O)O1:

- O=C[C-]1CCC(=O)O1: C | 353.7
- O=CC1C[CH-]C(=O)O1: C | 359.0